One bond to hydrogen stretched or pressed, calculated positions (Å) and forces (eV/Å, ±0.009). Atoms in the order of the SMILES, hydrogens last

molecule             bond    relaxed length (Å)  length (Å)  force on H, away from its neighbour (eV/Å)  energy above the relaxed shape (eV)
CN(C)/C=N/OC(=O)CCO  C3–H17  1.09                1.31        -4.06                                       0.54

CN(C)/C=N/OC(=O)CCO

atom x y z Fx Fy Fz
C1 3.55 -1.46 1.15 0.04 -0.01 0.01
N2 2.68 -0.83 0.17 -0.11 0.08 -0.21
C3 2.78 -1.34 -1.18 -1.51 2.28 -2.13
C4 1.48 -0.37 0.59 -0.02 0.00 0.02
N5 0.49 -0.26 -0.22 -0.03 -0.01 -0.02
O6 -0.57 0.36 0.51 0.00 0.02 0.03
C7 -1.64 0.64 -0.26 -0.01 0.01 0.01
O8 -1.73 0.41 -1.44 0.00 -0.01 -0.02
C9 -2.71 1.32 0.57 0.00 0.00 0.01
C10 -4.01 1.42 -0.20 -0.01 0.00 -0.01
O11 -3.89 2.24 -1.35 0.00 0.00 0.01
H12 4.58 -1.35 0.84 0.01 0.00 0.00
H13 3.33 -2.52 1.28 0.00 0.00 0.00
H14 3.42 -0.96 2.11 0.00 -0.01 -0.03
H15 3.83 -1.44 -1.45 -0.05 0.10 -0.08
H16 2.29 -2.31 -1.28 -0.12 0.14 -0.12
H17 2.19 -0.50 -1.99 1.80 -2.60 2.54
H18 1.41 -0.08 1.63 0.00 0.00 0.00
H19 -2.84 0.76 1.50 0.00 0.01 -0.01
H20 -2.35 2.31 0.83 0.00 -0.01 0.00
H21 -4.37 0.42 -0.47 0.00 0.01 0.00
H22 -4.77 1.89 0.43 0.00 0.00 0.00
H23 -3.26 1.79 -1.92 0.00 0.00 0.00